Reaction thermochemistry (calculated, gas phase, 298.15 K, ±0.6 kcal/mol)

reaction: type, reaction enthalpy (kcal/mol)
CC(=O)CC=CCN + ClCl ⇌ CC(=O)C(Cl)C=CCN + Cl: chlorination of a saturated carbon, -27.9
CC(=O)CC=CCN + Cl ⇌ CC(=O)CCC(Cl)CN: addition of hydrogen chloride to the C=C bond, -18.6
CC(=O)CC=CCN + C#N ⇌ CC(O)(C#N)CC=CCN: addition of hydrogen cyanide to the carbonyl group, -14.4
CC(=O)CC=CCN + Br ⇌ CC(=O)CC(Br)CCN: addition of hydrogen bromide to the C=C bond, -18.4
CC(=O)CC=CCN + C=CC=C ⇌ CC(=O)CC1CC=CCC1CN: Diels-Alder reaction with 1,3-butadiene, -40.5
CC(=O)CC=CCN + O ⇌ CC(=O)CCC(O)CN: addition of water to the C=C bond, -13.6
CC(=O)CC=CCN + BrBr ⇌ CC(=O)CC(Br)C(Br)CN: addition of bromine to the C=C bond, -30.7
CC(=O)CC=CCN + CN ⇌ CN=C(C)CC=CCN + O: imine formation with methylamine, -0.3
CC(=O)CC=CCS + Br ⇌ CC(=O)CC(Br)CCS: addition of hydrogen bromide to the C=C bond, -17.8
CC(=O)CC=CCS + [H][H] ⇌ CC(O)CC=CCS: hydrogenation of the C=O bond, -14.7
CC(=O)CC=CCS + O ⇌ CC(O)(O)CC=CCS: hydration of the carbonyl group, -7.1
CC(=O)CC=CCS + Cl ⇌ CC(=O)CC(Cl)CCS: addition of hydrogen chloride to the C=C bond, -15.6
CC(=O)CC=CCS + ClCl ⇌ O=C(CCl)CC=CCS + Cl: chlorination of a saturated carbon, -24.4
CC(=O)CC=CCS + ClCl ⇌ CC(=O)CC=CC(S)Cl + Cl: chlorination of a saturated carbon, -27.0
CC(=O)CC=CCS + NO ⇌ CC(CC=CCS)=NO + O: oxime formation, -11.2
CC(=O)CC=CCS + CN ⇌ CN=C(C)CC=CCS + O: imine formation with methylamine, -0.5
CC(=O)CC=CCl + Cl ⇌ CC(=O)CCC(Cl)Cl: addition of hydrogen chloride to the C=C bond, -13.9
CC(=O)CC=CCl + Cl ⇌ CC(=O)CC(Cl)CCl: addition of hydrogen chloride to the C=C bond, -15.3
CC(=O)CC=CCl + ClCl ⇌ CC(=O)C(Cl)C=CCl + Cl: chlorination of a saturated carbon, -26.0
CC(=O)CC=CCl + [H][H] ⇌ CC(O)CC=CCl: hydrogenation of the C=O bond, -14.3
CC(=O)CC=CCl + CO ⇌ COC(C)(O)CC=CCl: addition of methanol to the carbonyl group, -9.1
CC(=O)CC=CCl + ClCl ⇌ O=C(CCl)CC=CCl + Cl: chlorination of a saturated carbon, -24.6
CC(=O)CC=CCl + O ⇌ CC(=O)CC(O)CCl: addition of water to the C=C bond, -13.6
CC(=O)CC=CCl + [H][H] ⇌ CC(=O)CCCCl: hydrogenation of the C=C bond, -30.7
CC(=O)NC=CCCO + ClCl ⇌ CC(=O)NC=CCC(O)Cl + Cl: chlorination of a saturated carbon, -33.6
CC(=O)NC=CCCO + O ⇌ CC(=O)NCC(O)CCO: addition of water to the C=C bond, -10.2
CC(=O)NC=CCCO + C=CC=C ⇌ CC(=O)NC1CC=CCC1CCO: Diels-Alder reaction with 1,3-butadiene, -40.0
CC(=O)NC=CCCO + O ⇌ CC(=O)NC(O)CCCO: addition of water to the C=C bond, -12.7
CC(=O)NC=CCCO + Cl ⇌ CC(=O)NCC(Cl)CCO: addition of hydrogen chloride to the C=C bond, -12.9
CC(=O)NC=CCCO + O ⇌ CC(=O)O + NC=CCCO: hydrolysis of the C(=O)-N bond, 3.9
CC(=O)NC=CCCO + C ⇌ CCC=CNC(C)=O + CO: exchange of groups with methane, 8.1
CC(=O)NC=CCCO + Br ⇌ CC(=O)NCC(Br)CCO: addition of hydrogen bromide to the C=C bond, -14.7
CC(=O)NCC=CC#N + Br ⇌ CC(=O)NCCC(Br)C#N: addition of hydrogen bromide to the C=C bond, -12.5
CC(=O)NCC=CC#N + ClCl ⇌ N#CC=CCNC(=O)CCl + Cl: chlorination of a saturated carbon, -26.5
CC(=O)NCC=CC#N + O ⇌ CC(=O)NCC(O)CC#N: addition of water to the C=C bond, -14.8
CC(=O)NCC=CC#N + [H][H] ⇌ CC(=O)NCCCC#N: hydrogenation of the C=C bond, -30.1
CC(=O)NCC=CC#N + Cl ⇌ CC(=O)NCC(Cl)CC#N: addition of hydrogen chloride to the C=C bond, -15.5
CC(=O)NCC=CC#N + O ⇌ CC(=O)NCCC(O)C#N: addition of water to the C=C bond, -10.7
CC(=O)NCC=CC#N + C ⇌ CC + N#CC=CCNC=O: exchange of groups with methane, 9.1
CC(=O)NCC=CC#N + Cl ⇌ CC(=O)NCCC(Cl)C#N: addition of hydrogen chloride to the C=C bond, -10.0
CC(=O)NCC=CC=O + ClCl ⇌ CC(=O)NC(Cl)C=CC=O + Cl: chlorination of a saturated carbon, -29.5
CC(=O)NCC=CC=O + O ⇌ CC(=O)NCC(O)CC=O: addition of water to the C=C bond, -12.7
CC(=O)NCC=CC=O + C ⇌ C=O + CC=CCNC(C)=O: exchange of groups with methane, 12.5
CC(=O)NCC=CC=O + BrBr ⇌ CC(=O)NCC(Br)C(Br)C=O: addition of bromine to the C=C bond, -24.6
CC(=O)NCC=CC=O + C#N ⇌ CC(=O)NCC=CC(O)C#N: addition of hydrogen cyanide to the carbonyl group, -11.9
CC(=O)NCC=CC=O + [H][H] ⇌ CC(=O)NCC=CCO: hydrogenation of the C=O bond, -16.0
CC(=O)NCC=CC=O + CN ⇌ CN=CC=CCNC(C)=O + O: imine formation with methylamine, -5.7
CC(=O)NCC=CC=O + NO ⇌ CC(=O)NCC=CC=NO + O: oxime formation, -13.8